Geometry (calculated, gas phase, Å, at the energy minimum)

21
C7H11NO2
H -1.6474 -2.2670 0.6124
C -1.0504 -1.3720 0.4575
H -0.8006 4.0611 0.8856
H 1.2558 -1.1683 -1.8009
C 1.0307 -2.5083 -0.1588
H -2.3573 2.1315 0.4920
O -0.1451 0.8837 -1.2419
H 2.7259 -1.4671 -0.8963
H 0.4950 -1.9127 1.8089
C -0.9196 0.8207 -0.3132
H 0.5590 3.0924 0.3099
C 1.8299 -1.9457 -1.2955
O 0.8368 -3.6908 0.0030
H -0.7151 3.5513 -0.8042
H -1.0991 1.6780 1.6032
C -0.5138 3.2492 0.2207
H 2.1107 -2.7374 -1.9821
N -1.6365 -0.3522 -0.0204
H 0.9115 -0.5357 0.7451
C 0.4080 -1.4978 0.8054
C -1.2786 1.9870 0.5697

Structure: CCC(=O)/N=C\CC(C)=O